Computed positions (Å), a relaxed molecule. Atoms in no particular order

{"atoms": ["H", "C", "C", "H", "H", "H", "C", "C", "H", "H", "H", "H", "C", "C", "O", "H", "H", "H", "H", "H", "C", "H", "N", "H", "C", "C"],
 "positions": [[3.88, -0.778, 1.814], [-2.012, -0.46, -0.376], [2.842, -0.973, 2.08], [-0.841, -1.094, -2.161], [-2.151, -2.607, 0.198], [0.414, 2.833, 0.202], [0.363, 0.704, -0.253], [-1.478, -1.853, -0.183], [2.766, -2.011, 2.392], [-1.314, 1.645, -2.039], [1.206, 0.917, 1.668], [2.56, -0.322, 2.904], [-1.171, 0.741, -0.062], [0.305, 2.185, -0.669], [2.023, -1.559, -0.087], [-3.064, -0.332, -0.156], [-1.881, 2.772, -0.787], [0.641, 0.068, -1.091], [-1.372, 1.078, 0.96], [0.981, 2.518, -1.452], [1.992, -0.777, 0.848], [-2.551, -1.71, -2.133], [1.207, 0.335, 0.849], [-0.445, -1.96, 0.116], [-1.717, -1.323, -1.57], [-1.185, 1.966, -1.007]]}

Bonds of each atom but hydrogen, with their lengths:
C2: C8 1.504, C13 1.499, H16 1.082, C25 1.502
C3: H1 1.089, H9 1.087, H12 1.087, C21 1.510
C7: C13 1.546, C14 1.539, H18 1.088, N23 1.436
C8: C2 1.504, H5 1.080, H24 1.081, C25 1.504
C13: C2 1.499, C7 1.546, H19 1.095, C26 1.547
C14: H6 1.091, C7 1.539, H20 1.087, C26 1.543
O15: C21 1.219
C21: C3 1.510, O15 1.219, N23 1.361
N23: C7 1.436, H11 1.005, C21 1.361
C25: C2 1.502, H4 1.081, C8 1.504, H22 1.078
C26: H10 1.088, C13 1.547, C14 1.543, H17 1.087

Double bond: O15=C21

SMILES: CC(=O)N[C@@H]1CC[C@H]1C1CC1

Atoms in the order of the SMILES: C3, C21, O15, N23, C7, C14, C26, C13, C2, C25, C8